## Geometry of NNc1cccc(O[C@H]2CC[C@@]3(NO)COCC[C@H]3CCO2)c1N, C16H26N4O4, calculated (isolated molecules, Å, at the energy minimum)

Rotational constants (GHz): 0.656, 0.096, 0.094

50
C16H26N4O4
N -2.94 -5.78 3.50
N -2.12 -4.65 3.33
C -2.08 -4.03 2.06
C -2.51 -4.65 0.89
C -2.42 -3.97 -0.32
C -1.90 -2.68 -0.38
C -1.46 -2.08 0.79
O -0.90 -0.82 0.87
C -1.07 0.04 -0.23
C -0.80 1.45 0.29
C -0.59 2.45 -0.85
C 0.84 2.88 -1.23
N 0.77 3.80 -2.38
O -0.03 4.95 -2.03
C 1.48 3.63 -0.06
O 2.75 4.16 -0.38
C 3.66 3.15 -0.75
C 3.17 2.39 -1.98
C 1.80 1.76 -1.72
C 1.94 0.57 -0.76
C 1.07 -0.63 -1.11
O -0.30 -0.33 -1.34
C -1.53 -2.75 2.01
N -1.12 -2.13 3.21
H -3.78 -5.71 2.93
H -2.43 -6.59 3.18
H -2.33 -3.97 4.05
H -2.91 -5.65 0.92
H -2.75 -4.45 -1.23
H -1.80 -2.17 -1.33
H -2.10 -0.03 -0.59
H 0.03 1.42 0.98
H -1.68 1.74 0.87
H -1.06 2.05 -1.76
H -1.12 3.38 -0.62
H 0.20 3.34 -3.09
H 0.61 5.66 -2.11
H 0.85 4.47 0.22
H 1.57 2.96 0.80
H 4.61 3.65 -0.95
H 3.81 2.46 0.09
H 3.11 3.09 -2.81
H 3.89 1.61 -2.24
H 1.40 1.38 -2.66
H 2.97 0.20 -0.80
H 1.79 0.86 0.28
H 1.40 -1.05 -2.05
H 1.15 -1.40 -0.34
H -0.65 -1.26 3.03
H -0.53 -2.73 3.77